# Computed conformers of C1CC[C@H]2CC[C@@H]3C[C@H]3CC[C@@H]2C1 (isolated molecules, atoms numbered as in the SMILES, hydrogens last, from a machine-learned potential, ±0.004 eV)

conformer	shape	energy above the lowest (eV)
1	C5 on C4 equatorial; C11 on C12 equatorial	0.000
2	differs in other angles	0.036
3	differs in other angles	0.204